**Conformers (computed, isolated molecules, atoms numbered as in the SMILES, hydrogens last, ±0.4 kJ/mol)**

C#CC[C@@](O)(C#N)C(F)(F)F:

conformer: shape, energy above the lowest (kJ/mol)
1: C2-C3-C4-O5 -177°; C3-C4-O5-H15 179°; C3-C4-C8-F9 168°, 0.0
2: C2-C3-C4-O5 46°; C3-C4-O5-H15 -44°; C3-C4-C8-F9 -175°, 0.1
3: C2-C3-C4-O5 -57°; C3-C4-O5-H15 -47°; C3-C4-C8-F9 64°, 6.6
4: C2-C3-C4-O5 -174°; C3-C4-O5-H15 79°; C3-C4-C8-F9 -63°, 10.4

C#CC[C@@](O)(C#N)C(F)F:

1: C2-C3-C4-O5 -55°; C3-C4-O5-H14 49°; C3-C4-C8-F9 -62°, 0.0
2: C2-C3-C4-O5 178°; C3-C4-O5-H14 -174°; C3-C4-C8-F9 54°, 0.5
3: C2-C3-C4-O5 63°; C3-C4-O5-H14 180°; C3-C4-C8-F9 178°, 1.8
4: C2-C3-C4-O5 -54°; C3-C4-O5-H14 52°; C3-C4-C8-F9 -173°, 3.7
5: C2-C3-C4-O5 45°; C3-C4-O5-H14 -45°; C3-C4-C8-F9 -56°, 6.1

C#CC[C@@](O)(C#N)[C@@H]1CO1:

1: C2-C3-C4-O5 -177°; C3-C4-O5-H14 -86°; C3-C4-C8-C9 156°; hydrogen bond O5-H···O10 2.07 Å, 0.0
2: C2-C3-C4-O5 -54°; C3-C4-O5-H14 45°; C3-C4-C8-C9 132°, 2.3
3: C2-C3-C4-O5 -179°; C3-C4-O5-H14 58°; C3-C4-C8-C9 134°, 10.7

C#CC[C@@](O)(C#N)[C@H]1CO1:

1: C2-C3-C4-O5 178°; C3-C4-O5-H14 -164°; C3-C4-C8-C9 84°; hydrogen bond O5-H···O10 2.17 Å, 0.0
2: C2-C3-C4-O5 64°; C3-C4-O5-H14 -166°; C3-C4-C8-C9 89°; hydrogen bond O5-H···O10 2.19 Å, 2.0
3: C2-C3-C4-O5 -55°; C3-C4-O5-H14 50°; C3-C4-C8-C9 -136°, 3.1
4: C2-C3-C4-O5 -64°; C3-C4-O5-H14 -166°; C3-C4-C8-C9 85°; hydrogen bond O5-H···O10 2.21 Å, 6.9
5: C2-C3-C4-O5 -54°; C3-C4-O5-H14 49°; C3-C4-C8-C9 -42°, 7.5

C#CC[C@@](O)(C#N)CB(O)O:

1: C2-C3-C4-O5 -53°; C3-C4-O5-H15 53°; C3-C4-C8-B9 66°; C4-C8-B9-O10 -149°; C8-B9-O10-H18 -176°; hydrogen bond O11-H···O5 1.96 Å, 0.0
2: C2-C3-C4-O5 67°; C3-C4-O5-H15 -174°; C3-C4-C8-B9 178°; C4-C8-B9-O10 158°; C8-B9-O10-H18 -3°; hydrogen bond O5-H···O11 1.96 Å, 8.6
3: C2-C3-C4-O5 180°; C3-C4-O5-H15 66°; C3-C4-C8-B9 64°; C4-C8-B9-O10 32°; C8-B9-O10-H18 1°; hydrogen bond O10-H···O5 1.98 Å, 9.2
4: C2-C3-C4-O5 -53°; C3-C4-O5-H15 51°; C3-C4-C8-B9 75°; C4-C8-B9-O10 123°; C8-B9-O10-H18 179°, 23.3
5: C2-C3-C4-O5 67°; C3-C4-O5-H15 -88°; C3-C4-C8-B9 73°; C4-C8-B9-O10 47°; C8-B9-O10-H18 -179°; hydrogen bond O5-H···O10 1.95 Å, 25.2

C#CCC(O)(C#N)CC#C:

1: C2-C3-C4-O5 55°; C3-C4-O5-H14 -52°; C3-C4-C8-C9 59°, 0.0
2: C2-C3-C4-O5 66°; C3-C4-O5-H14 -171°; C3-C4-C8-C9 175°, 2.5
3: C2-C3-C4-O5 57°; C3-C4-O5-H14 -47°; C3-C4-C8-C9 -59°, 4.2
4: C2-C3-C4-O5 55°; C3-C4-O5-H14 -55°; C3-C4-C8-C9 177°, 7.7
5: C2-C3-C4-O5 -178°; C3-C4-O5-H14 -62°; C3-C4-C8-C9 -56°, 8.6